Tautomers (computed, isolated molecules, 298.15 K, from a machine-learned potential, ±0.018 eV)

| tautomer A | tautomer B | ΔH (A to B) (eV) | ΔG (A to B) (eV) | B at equilibrium (%) |
| --- | --- | --- | --- | --- |
| O=CCC(=O)C=CCO | O=CC=C(O)C=CCO | -0.239 | -0.180 | >99 |
| O=CCC(=O)C=CCO | O=C(C=CO)C=CCO | -0.180 | -0.098 | 98 |